A relaxed molecule, calculated positions (bohr). Atoms in the order of the SMILES, hydrogens last

{"atoms": ["C", "C", "C", "O", "C", "C", "C", "O", "O", "C", "O", "O", "H", "H", "H", "H", "H", "H", "H", "H"],
 "positions": [[-5.367, 0.368, -0.087], [-3.432, 0.693, 1.492], [-0.714, 0.298, 0.811], [-0.571, -0.49, -1.747], [1.751, -0.929, -2.654], [3.949, -0.697, -1.415], [6.358, -1.235, -2.655], [8.393, -1.045, -1.647], [6.124, -1.987, -5.094], [-3.789, 1.499, 4.147], [-2.057, 1.798, 5.6], [-6.215, 1.867, 4.806], [-5.049, -0.221, -2.013], [-7.278, 0.691, 0.545], [0.35, 2.048, 1.072], [0.128, -1.13, 2.04], [1.687, -1.524, -4.605], [4.093, -0.104, 0.528], [7.828, -2.272, -5.677], [-6.187, 2.375, 6.558]]}

Bonds of each atom but hydrogen, with their lengths:
C1: C2 2.519, H13 2.039, H14 2.039
C2: C1 2.519, C3 2.830, C10 2.798
C3: C2 2.830, O4 2.680, H15 2.065, H16 2.064
O4: C3 2.680, C5 2.531
C5: O4 2.531, C6 2.534, H17 2.041
C6: C5 2.534, C7 2.762, H18 2.037
C7: C6 2.762, O8 2.279, O9 2.563
O8: C7 2.279
O9: C7 2.563, H19 1.823
C10: C2 2.798, O11 2.280, O12 2.541
O11: C10 2.280
O12: C10 2.541, H20 1.824

Double bonds: C1=C2, C5=C6, C7=O8, C10=O11

SMILES: C=C(CO/C=C/C(=O)O)C(=O)O